Computed positions (Å) and forces (meV/Å, ±9), distorted molecules. Atoms in the order of the SMILES, hydrogens last

C[S@@](=O)[C@@H](CBr)CC=O

Energy above the relaxed shape: 987 meV

18
positions, forces
C -1.917 -0.677 -0.868 -3144 509 -1426
S -1.259 -0.972 0.661 2254 -210 2310
O -0.528 -2.293 0.628 -609 971 -212
C 0.133 0.362 0.612 435 -4146 1241
C 0.771 0.216 2.007 -3031 4845 -696
Br 2.014 1.752 2.141 -4 -202 250
C 1.099 0.010 -0.502 -1640 409 1513
C 0.832 0.737 -1.700 -422 3755 -2418
O -0.053 1.597 -1.801 967 -1487 -34
H -2.862 -1.302 -0.868 1225 264 -437
H -1.226 -0.942 -1.657 -157 62 -292
H -2.343 0.368 -0.919 965 -892 -68
H -0.346 1.261 0.483 -959 2138 -192
H 1.318 -0.581 2.221 2171 -3555 414
H 0.015 0.396 2.804 585 -175 -598
H 2.057 0.220 -0.149 1889 321 214
H 1.058 -1.004 -0.739 47 -2133 -101
H 1.573 0.682 -2.548 -572 -473 532

Cc1ccc([C@@H]2O[C@H]2CCO)cc1

Energy above the relaxed shape: 4806 meV

27
positions, forces
C 0.903 -4.793 -0.752 1115 5250 -895
C 0.482 -3.194 -0.666 5475 -979 145
C -0.726 -2.686 -0.931 -2669 -11014 -1387
C -1.147 -1.524 -0.874 -2165 12255 306
C -0.258 -0.403 -0.577 3821 -5743 1612
C -0.536 0.935 -0.350 -8728 -2024 -8012
O 0.412 1.865 -0.483 3782 2291 -2358
C -0.299 1.742 0.654 -59 4601 8867
C -1.111 2.903 1.165 2054 888 3936
C -0.310 4.215 1.558 442 -1429 -3493
O 0.237 4.725 0.299 -735 1351 870
C 1.109 -0.791 -0.234 -3073 -3301 -2933
C 1.483 -2.181 -0.502 1762 360 3180
H 0.525 -5.289 0.075 -1432 -1494 699
H 0.832 -5.004 -1.798 -1094 -1175 -225
H 1.971 -4.785 -0.623 583 125 340
H -1.527 -3.513 -1.186 1387 1568 438
H -2.148 -1.150 -1.120 128 -831 63
H -1.576 1.209 -1.019 2395 -441 1719
H 0.207 1.356 1.521 842 -531 120
H -1.589 2.697 2.133 159 -941 -60
H -1.889 3.192 0.625 -3112 1128 -3092
H 0.581 3.927 2.061 325 -74 1489
H -0.903 5.019 2.018 267 -636 -137
H 0.493 3.988 -0.236 165 -633 -303
H 1.834 -0.071 -0.074 1280 1211 512
H 2.622 -2.420 -0.124 -2916 221 -1401

C=C[C@@H](O/C=C\C(N)=O)C(F)F

Energy above the relaxed shape: 507 meV

21
positions, forces
C -0.834 -1.327 1.668 -2135 -1291 -2820
C -1.361 -1.577 0.423 823 75 2550
C -0.944 -0.874 -0.805 -405 1397 173
O -0.021 0.193 -0.517 -22 -939 -636
C -0.547 1.360 -0.083 -336 -1644 -592
C 0.165 2.317 0.431 585 1537 799
C 1.575 2.369 0.692 4352 977 999
N 2.347 1.251 0.393 -1230 645 59
O 2.164 3.383 1.185 -2000 -2192 -1166
C -0.302 -1.789 -1.803 2926 254 500
F 0.849 -2.396 -1.255 -1083 881 -394
F -1.106 -2.770 -2.099 -1326 -1120 -554
H -0.138 -0.585 1.825 1443 1427 263
H -1.200 -1.864 2.504 -207 -451 568
H -2.094 -2.357 0.305 -153 -105 -49
H -1.834 -0.448 -1.325 427 -181 260
H -1.591 1.458 -0.171 -1215 9 -195
H -0.334 3.200 0.741 -468 551 105
H 3.339 1.308 0.536 -116 91 35
H 1.923 0.441 -0.033 237 154 92
H 0.039 -1.260 -2.694 -96 -77 3

CC(=O)O/C=C/C=C\C=C\CCO

Energy above the relaxed shape: 2527 meV

27
positions, forces
C 5.637 -1.659 -0.064 -66 -769 165
C 4.364 -2.379 0.250 -1676 -6475 1565
O 4.221 -3.895 0.584 743 9063 -1987
O 3.312 -1.514 0.202 1316 -1616 163
C 2.063 -2.031 0.466 -478 -244 123
C 0.997 -1.228 0.422 108 127 -39
C -0.333 -1.730 0.696 -3 -9 -7
C -1.473 -1.007 0.677 32 18 3
C -1.586 0.406 0.377 4 11 -16
C -2.756 1.062 0.377 6 3 5
C -2.913 2.514 0.059 -33 -13 30
C -3.750 2.724 -1.189 -3 10 9
O -3.931 4.123 -1.354 18 -7 18
H 5.574 -1.225 -1.060 -75 -46 -40
H 5.780 -0.844 0.643 -59 -22 75
H 6.467 -2.354 -0.010 19 21 -3
H 2.038 -3.085 0.700 151 -12 -21
H 1.145 -0.184 0.176 -18 -8 4
H -0.402 -2.783 0.936 1 -22 9
H -2.399 -1.520 0.906 2 -1 -2
H -0.684 0.960 0.143 -3 -3 3
H -3.662 0.509 0.612 -2 -1 -2
H -1.939 2.981 -0.080 22 10 -8
H -3.410 3.032 0.884 7 -12 -17
H -3.239 2.289 -2.052 -1 -3 -8
H -4.715 2.220 -1.076 0 -6 -2
H -4.440 4.271 -2.152 -10 5 -19

C=C(/C=C\[SiH3])c1ccc(C#N)cc1

Energy above the relaxed shape: 154 meV

24
positions, forces
C 0.028 0.764 2.080 -2236 -11 -3005
C 0.509 0.453 0.867 -96 24 -63
C 1.910 0.032 0.687 6 -26 42
C 2.552 -0.870 1.450 14 13 -20
Si 1.823 -1.915 2.810 2 -3 -11
C -0.334 0.520 -0.348 24 -27 -8
C -0.099 -0.360 -1.409 19 -1 13
C -0.889 -0.331 -2.548 15 -39 -22
C -1.927 0.593 -2.645 -25 54 14
C -2.742 0.637 -3.824 -35 -9 -48
N -3.401 0.672 -4.776 28 1 41
C -2.167 1.489 -1.599 31 -40 1
C -1.372 1.449 -0.465 -23 28 -15
H 0.622 0.765 2.878 2317 3 3120
H -1.011 1.025 2.228 -5 -7 -60
H 2.433 0.493 -0.146 6 4 -5
H 3.597 -1.044 1.205 -21 2 8
H 0.410 -2.230 2.531 0 1 2
H 1.913 -1.247 4.124 -4 8 2
H 2.605 -3.164 2.883 3 -1 1
H 0.701 -1.084 -1.331 -11 7 -6
H -0.707 -1.020 -3.361 -2 13 15
H -2.963 2.213 -1.688 -8 8 -1
H -1.543 2.161 0.329 1 -1 5

CC(=O)O/C=C\[C@@H](C=O)[Si](C)(C)C

Energy above the relaxed shape: 478 meV

29
positions, forces
C -0.208 -3.973 -1.206 211 1852 59
C 0.103 -3.446 0.187 79 -650 691
O 0.650 -4.066 1.092 -945 1310 -1698
O -0.370 -2.147 0.298 610 -1295 -508
C -0.140 -1.538 1.488 -99 560 1798
C -0.542 -0.277 1.689 530 -128 -896
C -1.046 0.615 0.607 -1597 -322 -104
C -2.008 1.670 1.103 1391 -626 1880
O -1.965 2.102 2.246 -197 -136 -815
Si 0.338 1.487 -0.294 539 705 -339
C 1.330 0.229 -1.203 488 -1636 -600
C 1.405 2.339 0.989 26 416 -1296
C -0.373 2.719 -1.562 -161 412 3428
H 0.123 -4.980 -1.242 147 -792 -314
H 0.313 -3.319 -1.955 -208 -725 674
H -1.272 -3.848 -1.444 241 -263 307
H 0.308 -2.140 2.292 -311 199 -662
H -0.378 0.187 2.629 142 95 703
H -1.575 0.015 -0.151 115 185 20
H -2.708 2.058 0.404 -837 477 -897
H 1.745 -0.568 -0.515 -400 902 -662
H 2.194 0.682 -1.744 -613 -268 331
H 0.689 -0.324 -1.958 718 665 731
H 0.831 3.027 1.575 -409 385 427
H 1.873 1.632 1.648 379 -282 211
H 2.151 2.943 0.436 -86 -397 421
H -0.913 3.508 -0.977 273 -555 -605
H -1.040 2.241 -2.201 -1112 -694 -1306
H 0.414 3.197 -2.060 1088 610 -981

C=CCO/C=C\c1ccc(F)cc1

Energy above the relaxed shape: 2393 meV

24
positions, forces
C -0.513 -0.505 -3.146 -987 -275 -1535
C -1.787 -1.007 -3.040 1287 2076 3785
C -2.471 -0.982 -1.663 3956 -4467 461
O -1.621 -0.534 -0.619 1096 -4947 560
C -1.411 0.692 -0.407 -874 5353 -16
C -0.561 1.376 0.458 -4184 713 -3694
C 0.484 0.811 1.116 3655 -2751 1876
C 1.364 1.618 1.820 534 -311 1086
C 2.376 1.118 2.632 -374 -1518 -1098
C 2.635 -0.247 2.653 1251 2069 875
F 3.729 -0.633 3.467 -1989 -140 -1524
C 1.874 -1.063 1.851 1663 -2273 1626
C 0.837 -0.607 1.111 -214 3949 951
H 0.135 -0.035 -2.278 -1546 -1263 -2137
H -0.233 -0.529 -4.260 565 360 2030
H -2.498 -1.329 -3.744 39 -395 -1558
H -3.380 -0.592 -1.562 -3649 2415 -153
H -2.662 -2.076 -1.314 378 1501 -849
H -2.138 1.203 -1.052 417 1257 600
H -0.757 2.482 0.455 466 -1316 90
H 1.257 2.671 1.860 -412 896 -245
H 3.017 1.756 3.135 975 1176 1015
H 2.120 -2.115 2.002 -406 -4 -643
H 0.174 -1.233 0.677 -1645 -2107 -1501